Isomers (computed, isolated molecules, 298.15 K, ±0.3 kcal/mol)

C5H5N3O2S

| isomer | ΔH relative to the lowest isomer listed (kcal/mol) |
| --- | --- |
| CC(=O)O/N=C/c1nncs1 | 0.0 |
| CC(=O)O/N=C\c1nncs1 | 0.1 |

C9H9BrF6N4

| isomer | ΔH relative to the lowest isomer listed (kcal/mol) |
| --- | --- |
| C[C@@H]1[C@H](F)[C@@H](Br)c2n[nH]nc2N(C(F)F)[C@@H]1C(F)(F)F | 0.0 |
| C[C@@H]1[C@@H](F)[C@@H](Br)c2n[nH]nc2N(C(F)F)[C@H]1C(F)(F)F | 0.2 |
| C[C@@H]1[C@H](F)[C@@H](Br)c2n[nH]nc2N(C(F)F)[C@H]1C(F)(F)F | 0.5 |
| C[C@@H]1[C@@H](F)[C@H](Br)c2n[nH]nc2N(C(F)F)[C@@H]1C(F)(F)F | 3.0 |